Heats of reaction, calculated (gas phase, 298.15 K, ±0.03 eV):

reaction: type, heat of reaction (eV), ΔG (eV)
CC#Cc1cnc[nH]1 + ClCl (chlorine) → CC#Cc1[nH]cnc1Cl + Cl (hydrogen chloride): chlorination of the aromatic ring, -1.206, -1.188
CC#Cc1cnc[nH]1 + [H][H] (hydrogen) → CC=Cc1cnc[nH]1: hydrogenation of the C#C bond to C=C, -1.725, -1.311
CC#Cc1cnc[nH]1 + O[N+](=O)[O-] (nitric acid) → CC#Cc1[nH]cnc1[N+](=O)[O-] + O (water): nitration of the aromatic ring with nitric acid, -1.152, -1.094
CC#Cc1cnc[nH]1 + ClCl (chlorine) → ClCC#Cc1cnc[nH]1 + Cl (hydrogen chloride): chlorination of a saturated carbon, -1.020, -0.987
CC(C)c1cnc[nH]1 + ClCl (chlorine) → CC(C)(Cl)c1cnc[nH]1 + Cl (hydrogen chloride): chlorination of a saturated carbon, -1.376, -1.326
CC(C)c1cnc[nH]1 + O[N+](=O)[O-] (nitric acid) → CC(C)c1cnc([N+](=O)[O-])[nH]1 + O (water): nitration of the aromatic ring with nitric acid, -1.207, -1.142
CC(C)c1cnc[nH]1 + ClCl (chlorine) → CC(C)c1[nH]cnc1Cl + Cl (hydrogen chloride): chlorination of the aromatic ring, -1.248, -1.221
CC(C)c1cnc[nH]1 + ClCl (chlorine) → CC(C)c1cnc(Cl)[nH]1 + Cl (hydrogen chloride): chlorination of the aromatic ring, -1.208, -1.187
CP(C)c1cnc[nH]1 + ClCl (chlorine) → CP(C)c1[nH]cnc1Cl + Cl (hydrogen chloride): chlorination of the aromatic ring, -1.266, -1.232
CP(C)c1cnc[nH]1 + ClCl (chlorine) → CP(CCl)c1cnc[nH]1 + Cl (hydrogen chloride): chlorination of a saturated carbon, -1.234, -1.198
CP(C)c1cnc[nH]1 + ClCl (chlorine) → CP(C)c1cnc(Cl)[nH]1 + Cl (hydrogen chloride): chlorination of the aromatic ring, -1.190, -1.165
CP(C)c1cnc[nH]1 + O[N+](=O)[O-] (nitric acid) → CP(C)c1[nH]cnc1[N+](=O)[O-] + O (water): nitration of the aromatic ring with nitric acid, -1.235, -1.148
ClCc1cnc[nH]1 + ClCl (chlorine) → ClCc1[nH]cnc1Cl + Cl (hydrogen chloride): chlorination of the aromatic ring, -1.175, -1.150
ClCc1cnc[nH]1 + ClCl (chlorine) → ClCc1cnc(Cl)[nH]1 + Cl (hydrogen chloride): chlorination of the aromatic ring, -1.181, -1.160
ClCc1cnc[nH]1 + C (methane) → CCl (chloromethane) + Cc1cnc[nH]1: exchange of groups with methane, 0.127, 0.075
ClCc1cnc[nH]1 + O[N+](=O)[O-] (nitric acid) → O=[N+]([O-])c1nc[nH]c1CCl + O (water): nitration of the aromatic ring with nitric acid, -1.253, -1.172
Clc1cnc[nH]1 + O[N+](=O)[O-] (nitric acid) → O=[N+]([O-])c1nc[nH]c1Cl + O (water): nitration of the aromatic ring with nitric acid, -1.079, -1.021
Clc1cnc[nH]1 + ClCl (chlorine) → Clc1cnc(Cl)[nH]1 + Cl (hydrogen chloride): chlorination of the aromatic ring, -1.167, -1.149
Clc1cnc[nH]1 + O[N+](=O)[O-] (nitric acid) → O=[N+]([O-])c1ncc(Cl)[nH]1 + O (water): nitration of the aromatic ring with nitric acid, -1.107, -1.048
Clc1cnc[nH]1 + ClCl (chlorine) → Clc1nc[nH]c1Cl + Cl (hydrogen chloride): chlorination of the aromatic ring, -1.167, -1.148
FC(F)c1cnc[nH]1 + O[N+](=O)[O-] (nitric acid) → O=[N+]([O-])c1nc[nH]c1C(F)F + O (water): nitration of the aromatic ring with nitric acid, -1.141, -1.068
FC(F)c1cnc[nH]1 + C (methane) → Cc1cnc[nH]1 + FCF: exchange of groups with methane, 0.221, 0.149
FC(F)c1cnc[nH]1 + ClCl (chlorine) → FC(F)c1[nH]cnc1Cl + Cl (hydrogen chloride): chlorination of the aromatic ring, -1.189, -1.164
FC(F)c1cnc[nH]1 + ClCl (chlorine) → FC(F)c1cnc(Cl)[nH]1 + Cl (hydrogen chloride): chlorination of the aromatic ring, -1.161, -1.141